**Reaction thermochemistry (computed, gas phase, 298.15 K, ±0.5 to 1 kcal/mol)**

reaction	type	heat of reaction (kcal/mol)	Gibbs energy of reaction (kcal/mol)
COCNC(=O)c1cccc(C(C)=O)c1 + O ⇌ COCNC(=O)c1cccc(C(C)(O)O)c1	hydration of the carbonyl group	-3.0	8.9
COCNC(=O)c1cccc(C(C)=O)c1 + CO ⇌ COCNC(=O)c1cccc(C(C)(O)OC)c1	addition of methanol to the carbonyl group	-6.7	6.7
COCNC(=O)c1cccc(C(C)=O)c1 + O[N+](=O)[O-] ⇌ COCNC(=O)c1cc(C(C)=O)cc([N+](=O)[O-])c1 + O	nitration of the aromatic ring with nitric acid	-28.5	-27.0
COCNC(=O)c1cccc(C(C)=O)c1 + O ⇌ CC(=O)c1cccc(C(=O)O)c1 + COCN	hydrolysis of the C(=O)-N bond	3.6	1.8
COCNC(=O)c1cccc(C(C)=O)c1 + ClCl ⇌ COC(Cl)NC(=O)c1cccc(C(C)=O)c1 + Cl	chlorination of a saturated carbon	-31.7	-31.2
COCNC(=O)c1cccc(C(C)=O)c1 + O[N+](=O)[O-] ⇌ COCNC(=O)c1cc(C(C)=O)ccc1[N+](=O)[O-] + O	nitration of the aromatic ring with nitric acid	-23.4	-21.9
COCNC(=O)c1cccc(C(C)=O)c1 + ClCl ⇌ COCNC(=O)c1cccc(C(=O)CCl)c1 + Cl	chlorination of a saturated carbon	-23.8	-22.9
COCNC(=O)c1cccc(C(C)=O)c1 + ClCl ⇌ COCNC(=O)c1cc(Cl)cc(C(C)=O)c1 + Cl	chlorination of the aromatic ring	-28.5	-27.9
CSc1ncc(-c2ccccc2)cn1 + ClCl ⇌ CSc1ncc(-c2ccccc2)c(Cl)n1 + Cl	chlorination of the aromatic ring	-29.6	-28.9
CSc1ncc(-c2ccccc2)cn1 + OO ⇌ CS(=O)c1ncc(-c2ccccc2)cn1 + O	oxidation of the sulfur atom with hydrogen peroxide	-43.3	-41.9
CSc1ncc(-c2ccccc2)cn1 + ClCl ⇌ ClCSc1ncc(-c2ccccc2)cn1 + Cl	chlorination of a saturated carbon	-25.9	-25.0
CSc1ncc(-c2ccccc2)cn1 + ClCl ⇌ CSc1ncc(-c2ccc(Cl)cc2)cn1 + Cl	chlorination of the aromatic ring	-29.1	-28.5
CSc1ncc(-c2ccccc2)cn1 + O[N+](=O)[O-] ⇌ CSc1ncc(-c2ccccc2)c([N+](=O)[O-])n1 + O	nitration of the aromatic ring with nitric acid	-24.9	-23.6
CSc1ncc(-c2ccccc2)cn1 + O[N+](=O)[O-] ⇌ CSc1ncc(-c2cccc([N+](=O)[O-])c2)cn1 + O	nitration of the aromatic ring with nitric acid	-29.7	-28.1
C=CCC(C#N)CBr + ClCl ⇌ C=CCC(Cl)(C#N)CBr + Cl	chlorination of a saturated carbon	-25.2	-24.4
C=CCC(C#N)CBr + C=CC=C ⇌ N#CC(CBr)CC1CC=CCC1	Diels-Alder reaction with 1,3-butadiene	-39.3	-24.4
C=CCC(C#N)CBr + [H][H] ⇌ CCCC(C#N)CBr	hydrogenation of the C=C bond	-30.1	-21.9
C=CCC(C#N)CBr + C ⇌ C=C + CCC(C#N)CBr	exchange of groups with methane	5.1	4.0
C=CCC(C#N)CBr + O ⇌ N#CC(CBr)CCCO	addition of water to the C=C bond	-8.3	3.1
C=CCC(C#N)CBr + C ⇌ C#N + C=CCC(C)CBr	exchange of groups with methane	7.1	6.9
C=CCC(C#N)CBr + O ⇌ C=CCC(CBr)C(N)=O	addition of water to the C≡N bond	-18.7	-7.7
C=CCC(C#N)CBr + O ⇌ CC(O)CC(C#N)CBr	addition of water to the C=C bond	-12.9	-1.7
CC(C)(C)c1nccc(Cc2ccccc2)n1 + O[N+](=O)[O-] ⇌ CC(C)(C)c1ncc([N+](=O)[O-])c(Cc2ccccc2)n1 + O	nitration of the aromatic ring with nitric acid	-25.7	-23.9
CC(C)(C)c1nccc(Cc2ccccc2)n1 + ClCl ⇌ CC(C)(C)c1nccc(C(Cl)c2ccccc2)n1 + Cl	chlorination of a saturated carbon	-27.3	-26.5
CC(C)(C)c1nccc(Cc2ccccc2)n1 + ClCl ⇌ CC(C)(C)c1nccc(Cc2ccccc2Cl)n1 + Cl	chlorination of the aromatic ring	-30.0	-29.1
CC(C)(C)c1nccc(Cc2ccccc2)n1 + O[N+](=O)[O-] ⇌ CC(C)(C)c1nccc(Cc2cccc([N+](=O)[O-])c2)n1 + O	nitration of the aromatic ring with nitric acid	-30.8	-29.0
CC(C)(C)c1nccc(Cc2ccccc2)n1 + ClCl ⇌ CC(C)(CCl)c1nccc(Cc2ccccc2)n1 + Cl	chlorination of a saturated carbon	-29.8	-28.8
CC(C)(C)c1nccc(Cc2ccccc2)n1 + ClCl ⇌ CC(C)(C)c1ncc(Cl)c(Cc2ccccc2)n1 + Cl	chlorination of the aromatic ring	-28.3	-27.6
CC(C)(C)c1nccc(Cc2ccccc2)n1 + C ⇌ CC(C)C + Cc1nccc(Cc2ccccc2)n1	exchange of groups with methane	4.3	1.3
C#CC1CCCC(C=C)C1 + BrBr ⇌ C#CC1CCCC(C(Br)CBr)C1	addition of bromine to the C=C bond	-29.9	-17.8
C#CC1CCCC(C=C)C1 + C=CC=C ⇌ C#CC1CCCC(C2CC=CCC2)C1	Diels-Alder reaction with 1,3-butadiene	-37.9	-22.7
C#CC1CCCC(C=C)C1 + [H][H] ⇌ C#CC1CCCC(CC)C1	hydrogenation of the C=C bond	-29.9	-21.1
C#CC1CCCC(C=C)C1 + Cl ⇌ C#CC1CCCC(CCCl)C1	addition of hydrogen chloride to the C=C bond	-14.9	-3.9
C#CC1CCCC(C=C)C1 + ClCl ⇌ C#CC1CCCC(Cl)(C=C)C1 + Cl	chlorination of a saturated carbon	-32.1	-30.9
C#CC1CCCC(C=C)C1 + Cl ⇌ C#CC1CCCC(C(C)Cl)C1	addition of hydrogen chloride to the C=C bond	-17.4	-6.2
C#CC1CCCC(C=C)C1 + C ⇌ C#CC1CCCC(C)C1 + C=C	exchange of groups with methane	4.7	4.0
C#CC1CCCC(C=C)C1 + C ⇌ C#C + C=CC1CCCC(C)C1	exchange of groups with methane	6.6	6.8
CSCNC(=O)C(CC(=O)O)C(C)C + ClCl ⇌ CSCNC(=O)C(C(C)C)C(Cl)C(=O)O + Cl	chlorination of a saturated carbon	-24.9	-24.1
CSCNC(=O)C(CC(=O)O)C(C)C + O ⇌ CC(C)C(CC(=O)O)C(=O)O + CSCN	hydrolysis of the C(=O)-N bond	6.0	3.8
CSCNC(=O)C(CC(=O)O)C(C)C + CN ⇌ CNC(=O)CC(C(=O)NCSC)C(C)C + O	condensation of the acid with methylamine	-8.7	-7.5
CSCNC(=O)C(CC(=O)O)C(C)C + OO ⇌ CC(C)C(CC(=O)O)C(=O)NCS(C)=O + O	oxidation of the sulfur atom with hydrogen peroxide	-53.2	-51.6
CSCNC(=O)C(CC(=O)O)C(C)C + C ⇌ CC + CCC(CC(=O)O)C(=O)NCSC	exchange of groups with methane	3.0	1.9
CSCNC(=O)C(CC(=O)O)C(C)C + CO ⇌ COC(=O)CC(C(=O)NCSC)C(C)C + O	esterification with methanol	-3.3	-1.5
CSCNC(=O)C(CC(=O)O)C(C)C + C ⇌ CC(C)C(C)CC(=O)O + CSCNC=O	exchange of groups with methane	10.1	7.0
CSCNC(=O)C(CC(=O)O)C(C)C ⇌ CSCNC(=O)C(C)C(C)C + O=C=O	loss of carbon dioxide	-5.8	-16.8
Fc1[nH]ncc1C(F)F + ClCl ⇌ Fc1[nH]nc(Cl)c1C(F)F + Cl	chlorination of the aromatic ring	-26.5	-25.9
Fc1[nH]ncc1C(F)F + O[N+](=O)[O-] ⇌ O=[N+]([O-])c1n[nH]c(F)c1C(F)F + O	nitration of the aromatic ring with nitric acid	-23.3	-21.7
Fc1[nH]ncc1C(F)F + ClCl ⇌ Fc1[nH]ncc1C(F)(F)Cl + Cl	chlorination of a saturated carbon	-28.4	-27.4
N#CN1CCOC(CO)C1 + C ⇌ CC1CN(C#N)CCO1 + CO	exchange of groups with methane	5.4	3.3
N#CN1CCOC(CO)C1 + O ⇌ NC(=O)N1CCOC(CO)C1	addition of water to the C≡N bond	-30.3	-17.5
N#CN1CCOC(CO)C1 + ClCl ⇌ N#CN1CCOC(Cl)(CO)C1 + Cl	chlorination of a saturated carbon	-32.9	-32.0
N#CN1CCOC(CO)C1 ⇌ N#CN1CCOC(C=O)C1 + [H][H]	loss of hydrogen from the alcohol	21.1	12.0
N#CN1CCOC(CO)C1 + ClCl ⇌ N#CN1CCOC(CO)C1Cl + Cl	chlorination of a saturated carbon	-29.8	-29.2
N#CN1CCOC(CO)C1 ⇌ C=C1CN(C#N)CCO1 + O	loss of water	9.5	-1.9
C=COc1cc(C(=O)O)cnc1Br + CO ⇌ C=COc1cc(C(=O)OC)cnc1Br + O	esterification with methanol	-5.0	-3.5
C=COc1cc(C(=O)O)cnc1Br + O ⇌ O=C(O)c1cnc(Br)c(OCCO)c1	addition of water to the C=C bond	-9.8	1.7
C=COc1cc(C(=O)O)cnc1Br + ClCl ⇌ C=COc1cc(C(=O)O)c(Cl)nc1Br + Cl	chlorination of the aromatic ring	-24.0	-23.0
C=COc1cc(C(=O)O)cnc1Br + O[N+](=O)[O-] ⇌ C=COc1cc(C(=O)O)c([N+](=O)[O-])nc1Br + O	nitration of the aromatic ring with nitric acid	-20.9	-19.3
C=COc1cc(C(=O)O)cnc1Br + O ⇌ CC(O)Oc1cc(C(=O)O)cnc1Br	addition of water to the C=C bond	-19.5	-7.9
C=COc1cc(C(=O)O)cnc1Br + C=CC=C ⇌ O=C(O)c1cnc(Br)c(OC2CC=CCC2)c1	Diels-Alder reaction with 1,3-butadiene	-42.1	-26.7
C=COc1cc(C(=O)O)cnc1Br + Cl ⇌ CC(Cl)Oc1cc(C(=O)O)cnc1Br	addition of hydrogen chloride to the C=C bond	-18.4	-7.1
C=COc1cc(C(=O)O)cnc1Br + ClCl ⇌ C=COc1c(Br)ncc(C(=O)O)c1Cl + Cl	chlorination of the aromatic ring	-22.2	-21.3
NCNC(=O)C(N)S + ClCl ⇌ NCNC(=O)C(N)(S)Cl + Cl	chlorination of a saturated carbon	-27.1	-26.8
NCNC(=O)C(N)S + ClCl ⇌ NC(Cl)NC(=O)C(N)S + Cl	chlorination of a saturated carbon	-30.9	-30.6
NCNC(=O)C(N)S + C ⇌ CC(N)S + NCNC=O	exchange of groups with methane	8.6	6.0
NCNC(=O)C(N)S + O ⇌ NC(S)C(=O)O + NCN	hydrolysis of the C(=O)-N bond	8.9	7.8
O=[N+]([O-])c1ccccn1 + ClCl ⇌ O=[N+]([O-])c1cccc(Cl)n1 + Cl	chlorination of the aromatic ring	-29.2	-28.6
O=[N+]([O-])c1ccccn1 + O[N+](=O)[O-] ⇌ O=[N+]([O-])c1cccc([N+](=O)[O-])n1 + O	nitration of the aromatic ring with nitric acid	-25.4	-23.6
O=[N+]([O-])c1ccccn1 + O[N+](=O)[O-] ⇌ O=[N+]([O-])c1ccc([N+](=O)[O-])nc1 + O	nitration of the aromatic ring with nitric acid	-25.2	-24.0
O=[N+]([O-])c1ccccn1 + ClCl ⇌ O=[N+]([O-])c1ccc(Cl)cn1 + Cl	chlorination of the aromatic ring	-27.5	-27.0
O=[N+]([O-])c1ccccn1 + 3 [H][H] ⇌ Nc1ccccn1 + 2 O	reduction of the nitro group with hydrogen	-117.5	-114.1
NC(=O)C1CC(CO)OC1=O + O ⇌ N + O=C(O)C1CC(CO)OC1=O	hydrolysis of the C(=O)-N bond	5.8	4.9
NC(=O)C1CC(CO)OC1=O + C ⇌ CC1CC(C(N)=O)C(=O)O1 + CO	exchange of groups with methane	7.0	3.8
NC(=O)C1CC(CO)OC1=O + C ⇌ CC1CC(CO)OC1=O + NC=O	exchange of groups with methane	10.7	6.8
NC(=O)C1CC(CO)OC1=O ⇌ NC(=O)C1CC(C=O)OC1=O + [H][H]	loss of hydrogen from the alcohol	23.7	13.3
NC(=O)C1CC(CO)OC1=O + ClCl ⇌ NC(=O)C1(Cl)CC(CO)OC1=O + Cl	chlorination of a saturated carbon	-23.4	-23.8
NC(=O)C1CC(CO)OC1=O + ClCl ⇌ NC(=O)C1C(=O)OC(CO)C1Cl + Cl	chlorination of a saturated carbon	-25.9	-26.3
NC(=O)C1CC(CO)OC1=O ⇌ C=C1CC(C(N)=O)C(=O)O1 + O	loss of water	9.4	-3.1